Enthalpies of homolysis of CCc1cc(C=O)cc(C(C)C)n1, calculated (isolated molecules, 298.15 K, from a machine-learned potential, ±0.6 kcal/mol)

bond: radicals formed | enthalpy of homolysis (kcal/mol)
- C-H: CCc1cc(C=O)[c]c(C(C)C)n1 + hydrogen atom, [H] | 114.0
- C-H: CCc1[c]c(C=O)cc(C(C)C)n1 + hydrogen atom, [H] | 113.6
- C-H: [CH2]C(C)c1cc(C=O)cc(CC)n1 + hydrogen atom, [H] | 102.4
- C-H: [CH2]Cc1cc(C=O)cc(C(C)C)n1 + hydrogen atom, [H] | 101.9
- C-C: ethyl radical, [CH2]C + CC(C)c1cc(C=O)c[c]n1 | 99.1
- C-C: CCc1cc(C=O)c[c]n1 + isopropyl radical, C[CH]C | 98.2
- C-C: CCc1c[c]cc(C(C)C)n1 + formyl radical, [CH]=O | 96.7
- C-H: CCc1cc([C]=O)cc(C(C)C)n1 + hydrogen atom, [H] | 91.3
- C-H: C[CH]c1cc(C=O)cc(C(C)C)n1 + hydrogen atom, [H] | 87.3
- C-H: CCc1cc(C=O)cc([C](C)C)n1 + hydrogen atom, [H] | 86.7
- C-C: methyl radical, [CH3] + [CH2]c1cc(C=O)cc(C(C)C)n1 | 79.0
- C-C: C[CH]c1cc(C=O)cc(CC)n1 + methyl radical, [CH3] | 76.9